## Computed conformers of COCc1cccc(CC(C)=O)c1 (isolated molecules, atoms numbered as in the SMILES, hydrogens last, ±0.1 kcal/mol)

conformer  shape                                                                    energy above the lowest (kcal/mol)
1          C1-O2-C3-C4 68°; O2-C3-C4-C5 46°; C7-C8-C9-C10 115°; C8-C9-C10-C11 -76°  0.00
2          C1-O2-C3-C4 69°; O2-C3-C4-C5 -132°; C7-C8-C9-C10 71°; C8-C9-C10-C11 62°  0.01
3          C1-O2-C3-C4 -69°; O2-C3-C4-C5 137°; C7-C8-C9-C10 70°; C8-C9-C10-C11 62°  0.08
4          C1-O2-C3-C4 69°; O2-C3-C4-C5 46°; C7-C8-C9-C10 -67°; C8-C9-C10-C11 -61°  0.28
5          C1-O2-C3-C4 178°; O2-C3-C4-C5 162°; C7-C8-C9-C10 70°; C8-C9-C10-C11 63°  0.47